Reaction enthalpies from bond strengths, calculated (gas phase, 298.15 K, bond dissociation enthalpies in kcal/mol, ±0.5 kcal/mol)

O=[N+]([O-])CNCC(F)(F)F + C (methane) -> CNCC(F)(F)F + C[N+](=O)[O-] (nitromethane)
Broken: N-C in O=[N+]([O-])CNCC(F)(F)F 87.6, C-H in C (methane) 104.7
Formed: N-C in CNCC(F)(F)F 83.0, C-H in C[N+](=O)[O-] (nitromethane) 101.0
ΔH = 192.3 - 184.0 = 8.3 kcal/mol

O=[N+]([O-])CNCC1CC1 + CCl (chloromethane) -> C (methane) + O=[N+]([O-])C(Cl)NCC1CC1
Broken: H-C in O=[N+]([O-])CNCC1CC1 84.5, C-Cl in CCl (chloromethane) 83.6
Formed: H-C in C (methane) 104.7, C-Cl in O=[N+]([O-])C(Cl)NCC1CC1 65.2
ΔH = 168.1 - 169.9 = -1.8 kcal/mol